## Computed bond dissociation enthalpies (gas phase, 298.15 K, ±0.019 eV)

### NC(=O)CBr

{"bond": "N-H", "radicals_formed": "[NH]C(=O)CBr + hydrogen atom ([H])", "bond_dissociation_enthalpy_ev": 4.950}
{"bond": "C-N", "radicals_formed": "amino radical ([NH2]) + O=[C]CBr", "bond_dissociation_enthalpy_ev": 4.306}
{"bond": "C-H", "radicals_formed": "NC(=O)[CH]Br + hydrogen atom ([H])", "bond_dissociation_enthalpy_ev": 4.083}
{"bond": "C-C", "radicals_formed": "N[C]=O + [CH2]Br", "bond_dissociation_enthalpy_ev": 3.723}
{"bond": "C-Br", "radicals_formed": "[CH2]C(N)=O + bromine atom ([Br])", "bond_dissociation_enthalpy_ev": 2.873}

### NC(=O)CC(F)F

{"bond": "C-F", "radicals_formed": "NC(=O)C[CH]F + fluorine atom ([F])", "bond_dissociation_enthalpy_ev": 5.228}
{"bond": "N-H", "radicals_formed": "[NH]C(=O)CC(F)F + hydrogen atom ([H])", "bond_dissociation_enthalpy_ev": 4.905}
{"bond": "C-H", "radicals_formed": "NC(=O)C[C](F)F + hydrogen atom ([H])", "bond_dissociation_enthalpy_ev": 4.419}
{"bond": "C-N", "radicals_formed": "amino radical ([NH2]) + O=[C]CC(F)F", "bond_dissociation_enthalpy_ev": 4.360}
{"bond": "C-H", "radicals_formed": "NC(=O)[CH]C(F)F + hydrogen atom ([H])", "bond_dissociation_enthalpy_ev": 4.269}
{"bond": "C-C", "radicals_formed": "[CH2]C(N)=O + F[CH]F", "bond_dissociation_enthalpy_ev": 3.972}
{"bond": "C-C", "radicals_formed": "N[C]=O + [CH2]C(F)F", "bond_dissociation_enthalpy_ev": 3.843}

### NC(=O)CC1CO1

{"bond": "N-H", "radicals_formed": "[NH]C(=O)CC1CO1 + hydrogen atom ([H])", "bond_dissociation_enthalpy_ev": 4.956}
{"bond": "C-H", "radicals_formed": "NC(=O)CC1[CH]O1 + hydrogen atom ([H])", "bond_dissociation_enthalpy_ev": 4.527}
{"bond": "C-H", "radicals_formed": "NC(=O)C[C]1CO1 + hydrogen atom ([H])", "bond_dissociation_enthalpy_ev": 4.453}
{"bond": "C-N", "radicals_formed": "amino radical ([NH2]) + O=[C]CC1CO1", "bond_dissociation_enthalpy_ev": 4.376}
{"bond": "C-H", "radicals_formed": "NC(=O)[CH]C1CO1 + hydrogen atom ([H])", "bond_dissociation_enthalpy_ev": 4.088}
{"bond": "C-C", "radicals_formed": "[CH2]C(N)=O + [CH]1CO1", "bond_dissociation_enthalpy_ev": 4.084}
{"bond": "C-C", "radicals_formed": "N[C]=O + [CH2]C1CO1", "bond_dissociation_enthalpy_ev": 3.743}

### NC(=O)C[N+](=O)[O-]

{"bond": "N-H", "radicals_formed": "[NH]C(=O)C[N+](=O)[O-] + hydrogen atom ([H])", "bond_dissociation_enthalpy_ev": 4.991}
{"bond": "C-N", "radicals_formed": "amino radical ([NH2]) + O=[C]C[N+](=O)[O-]", "bond_dissociation_enthalpy_ev": 4.419}
{"bond": "C-H", "radicals_formed": "NC(=O)[CH][N+](=O)[O-] + hydrogen atom ([H])", "bond_dissociation_enthalpy_ev": 4.166}
{"bond": "C-C", "radicals_formed": "N[C]=O + [CH2][N+](=O)[O-]", "bond_dissociation_enthalpy_ev": 3.683}
{"bond": "C-N", "radicals_formed": "[CH2]C(N)=O + O=[N+][O-]", "bond_dissociation_enthalpy_ev": 2.396}